Calculated enthalpies of isomers of C12H17F3N4S3 (gas phase, 298.15 K, ±0.014 eV)

| isomer | enthalpy above the lowest of these (eV) |
| --- | --- |
| NC[C@@H](N)[C@@H]1C[C@]2(Cc3nnc(S)s3)C[C@@H]2[C@H](C(F)(F)F)S1 | 0.000 |
| NC[C@@H](N)[C@H]1C[C@@]2(Cc3nnc(S)s3)C[C@H]2[C@@H](C(F)(F)F)S1 | 0.007 |
| NC[C@@H](N)[C@@H]1C[C@@]2(Cc3nnc(S)s3)C[C@@H]2[C@@H](C(F)(F)F)S1 | 1.109 |
| NC[C@@H](N)[C@@H]1C[C@@]2(Cc3nnc(S)s3)C[C@@H]2[C@H](C(F)(F)F)S1 | 1.316 |